Bond lengths and angles of CNc1nn(C(=O)NCCO)c(SCNN)c1C(=O)O (computed, gas phase, atoms numbered as in the SMILES, hydrogens last):

bond: length (Å)
C1-N2: 1.442
N2-C3: 1.346
C3:N4: 1.325
N4:N5: 1.377
N5-C6: 1.417
C6=O7: 1.214
C6-N8: 1.346
N8-C9: 1.451
C9-C10: 1.517
C10-O11: 1.416
N5:C12: 1.365
C12-S13: 1.747
S13-C14: 1.816
C14-N15: 1.440
N15-N16: 1.423
C12:C17: 1.381
C17-C18: 1.469
C18=O19: 1.212
C18-O20: 1.334
C17:C3: 1.433
C1-H21: 1.092
C1-H22: 1.086
C1-H23: 1.090
N2-H24: 1.006
N8-H25: 1.007
C9-H26: 1.090
C9-H27: 1.088
C10-H28: 1.092
C10-H29: 1.088
O11-H30: 0.960
C14-H31: 1.087
C14-H32: 1.095
N15-H33: 1.012
N16-H34: 1.013
N16-H35: 1.010
O20-H36: 0.976

angle: value (degrees)
C1-N2-C3: 121.0
N2-C3-N4: 122.5
N2-C3-C17: 126.2
N4-C3-C17: 111.4
C3-N4-N5: 104.9
N4-N5-C6: 118.9
N4-N5-C12: 112.2
C6-N5-C12: 128.9
N5-C6-O7: 121.9
N5-C6-N8: 112.5
O7-C6-N8: 125.5
C6-N8-C9: 120.3
N8-C9-C10: 111.5
C9-C10-O11: 111.8